# Binding of pairs of molecules (calculated, gas phase, best geometry found, against the relaxed molecules far apart, ±0.1 kcal/mol)

pair: binding energy (kcal/mol)
- CCC(=O)OC with Oc1ccccc1: 8.8